## Tautomeric equilibria (computed, isolated molecules, 298.15 K, machine-learned potential, ±0.02 eV)

tautomer A: tautomer B | ΔH (A to B) (eV) | ΔG (A to B) (eV)
NC(=O)C1CCCCC1C(F)(F)F: NC(O)=C1CCCCC1C(F)(F)F | 1.012 | 1.014
NC(=O)C1CCCCC1C(F)(F)F: N=C(O)C1CCCCC1C(F)(F)F | 0.531 | 0.546
CC(C)(C)OCCc1cnc[nH]1: CC(C)(C)OCCc1c[nH]cn1 | 0.065 | 0.060
COC1C(=O)NC(=O)C1CCO: COC1C(=O)N=C(O)C1CCO | 0.791 | 0.794
COC1C(=O)NC(=O)C1CCO: COC1C(O)=NC(O)=C1CCO | 1.456 | 1.447
COC1C(=O)NC(=O)C1CCO: COC1=C(O)N=C(O)C1CCO | 1.518 | 1.487
COC1C(=O)NC(=O)C1CCO: COC1C(O)=NC(=O)C1CCO | 0.787 | 0.766
NCC(N)C(=O)NCC(=O)O: N=CC(N)C(O)NCC(=O)O | 1.064 | 1.029
NCC(N)C(=O)NCC(=O)O: NCC(N)C(O)=NC=C(O)O | 1.438 | 1.414
NCC(N)C(=O)NCC(=O)O: N=C(CN)C(O)NCC(=O)O | 0.981 | 0.922
NCC(N)C(=O)NCC(=O)O: NCC(N)C(=O)NC=C(O)O | 0.926 | 0.927
C#CCC1CCC(c2ccc(F)cc2)C1=O: C#CCC1CCC(c2ccc(F)cc2)=C1O | 0.220 | 0.220
C#CCC1CCC(c2ccc(F)cc2)C1=O: C#CCC1=C(O)C(c2ccc(F)cc2)CC1 | 0.391 | 0.363